Calculated conformers (isolated molecules, atoms numbered as in the SMILES, hydrogens last, ±0.1 kcal/mol):

COc1ccc(/C=C\OC[SiH3])cc1

conformer  shape                                                                           energy above the lowest (kcal/mol)
1          C1-O2-C3-C4 -179°; C5-C6-C7-C8 -180°; C7-C8-O9-C10 -179°; C8-O9-C10-Si11 -179°  0.00
2          C1-O2-C3-C4 -180°; C5-C6-C7-C8 3°; C7-C8-O9-C10 176°; C8-O9-C10-Si11 -180°      0.05
3          C1-O2-C3-C4 0°; C5-C6-C7-C8 -179°; C7-C8-O9-C10 173°; C8-O9-C10-Si11 176°       0.06
4          C1-O2-C3-C4 180°; C5-C6-C7-C8 178°; C7-C8-O9-C10 -174°; C8-O9-C10-Si11 78°      0.93

COc1ccc(/C=C/OCc2ccccc2)cc1

conformer  shape                                                                                             energy above the lowest (kcal/mol)
1          C1-O2-C3-C4 179°; C5-C6-C7-C8 23°; C7-C8-O9-C10 4°; C8-O9-C10-C11 -74°; O9-C10-C11-C12 -27°       0.00
2          C1-O2-C3-C4 179°; C5-C6-C7-C8 149°; C7-C8-O9-C10 -6°; C8-O9-C10-C11 76°; O9-C10-C11-C12 34°       0.17
3          C1-O2-C3-C4 -1°; C5-C6-C7-C8 -168°; C7-C8-O9-C10 -2°; C8-O9-C10-C11 73°; O9-C10-C11-C12 29°       0.25
4          C1-O2-C3-C4 -180°; C5-C6-C7-C8 -22°; C7-C8-O9-C10 -2°; C8-O9-C10-C11 -177°; O9-C10-C11-C12 -161°  0.44
5          C1-O2-C3-C4 0°; C5-C6-C7-C8 26°; C7-C8-O9-C10 0°; C8-O9-C10-C11 -179°; O9-C10-C11-C12 66°         0.49

COc1ccc(/C=C\OCc2ccccc2)cc1

conformer  shape                                                                                            energy above the lowest (kcal/mol)
1          C1-O2-C3-C4 179°; C5-C6-C7-C8 173°; C7-C8-O9-C10 -158°; C8-O9-C10-C11 71°; O9-C10-C11-C12 -153°  0.00
2          C1-O2-C3-C4 -178°; C5-C6-C7-C8 169°; C7-C8-O9-C10 -154°; C8-O9-C10-C11 72°; O9-C10-C11-C12 24°   0.01
3          C1-O2-C3-C4 179°; C5-C6-C7-C8 175°; C7-C8-O9-C10 -163°; C8-O9-C10-C11 70°; O9-C10-C11-C12 29°    0.01
4          C1-O2-C3-C4 -179°; C5-C6-C7-C8 2°; C7-C8-O9-C10 -179°; C8-O9-C10-C11 70°; O9-C10-C11-C12 35°     0.20
5          C1-O2-C3-C4 179°; C5-C6-C7-C8 6°; C7-C8-O9-C10 179°; C8-O9-C10-C11 -174°; O9-C10-C11-C12 31°     0.79